# Electron affinities of radicals, computed (gas phase, 298.15 K, from a machine-learned potential, ±0.02 eV)

radical,anion,electron affinity (eV)
[CH2]S(=O)(=O)Oc1ccccc1,[CH2-]S(=O)(=O)Oc1ccccc1,2.731
[CH2]S(=O)(=O)c1ccccc1,[CH2-]S(=O)(=O)c1ccccc1,2.368
[CH2]S(=O)c1ccccc1,[CH2-]S(=O)c1ccccc1,1.999